Calculated bond dissociation enthalpies (gas phase, 298.15 K, machine-learned potential, ±0.5 kcal/mol)

**Cc1cnc(S)nc1**

bond: radicals formed; bond dissociation enthalpy (kcal/mol)
C-H: Cc1[c]nc(S)nc1 + hydrogen atom ([H]); 106.3
C-C: methyl radical ([CH3]) + Sc1nc[c]cn1; 106.0
C-H: [CH2]c1cnc(S)nc1 + hydrogen atom ([H]); 89.8
S-H: Cc1cnc([S])nc1 + hydrogen atom ([H]); 89.5
C-S: Cc1cn[c]nc1 + sulfanyl radical ([SH]); 87.2

**CC(=O)CCS(N)(=O)=O**

N-H: CC(=O)CCS([NH])(=O)=O + hydrogen atom ([H]); 106.8
C-H: CC(=O)C[CH]S(N)(=O)=O + hydrogen atom ([H]); 99.5
C-H: [CH2]C(=O)CCS(N)(=O)=O + hydrogen atom ([H]); 97.2
C-H: CC(=O)[CH]CS(N)(=O)=O + hydrogen atom ([H]); 93.4
C-C: [CH2]C(C)=O + [CH2]S(N)(=O)=O; 88.2
C-C: methyl radical ([CH3]) + NS(=O)(=O)CC[C]=O; 86.4
C-C: acetyl radical (C[C]=O) + [CH2]CS(N)(=O)=O; 84.2
N-S: CC(=O)CC[S](=O)=O + amino radical ([NH2]); 78.1
C-S: [CH2]CC(C)=O + N[S](=O)=O; 76.3

**CS(=O)CS(=O)(=O)O**

O-H: CS(=O)CS([O])(=O)=O + hydrogen atom ([H]); 117.1
C-H: [CH2]S(=O)CS(=O)(=O)O + hydrogen atom ([H]); 103.1
C-H: CS(=O)[CH]S(=O)(=O)O + hydrogen atom ([H]); 102.1
O-S: CS(=O)C[S](=O)=O + hydroxyl radical ([OH]); 97.4
C-S: [CH2]S(C)=O + O=[S](=O)O; 81.2
C-S: C[S]=O + [CH2]S(=O)(=O)O; 59.8
C-S: methyl radical ([CH3]) + O=[S]CS(=O)(=O)O; 59.4

**C=CC(=O)C=O**

C-H: [CH]=CC(=O)C=O + hydrogen atom ([H]); 111.1
C-H: C=[C]C(=O)C=O + hydrogen atom ([H]); 107.3
C-C: vinyl radical ([CH]=C) + O=[C]C=O; 94.7
C-H: C=CC(=O)[C]=O + hydrogen atom ([H]); 87.8
C-C: C=C[C]=O + formyl radical ([CH]=O); 72.0

**CC(=O)c1ccc(C)s1**

C-H: CC(=O)c1c[c]c(C)s1 + hydrogen atom ([H]); 115.4
C-H: CC(=O)c1[c]cc(C)s1 + hydrogen atom ([H]); 115.0
C-C: CC(=O)c1cc[c]s1 + methyl radical ([CH3]); 108.4
C-C: acetyl radical (C[C]=O) + Cc1cc[c]s1; 104.5
C-H: [CH2]C(=O)c1ccc(C)s1 + hydrogen atom ([H]); 96.7
C-H: [CH2]c1ccc(C(C)=O)s1 + hydrogen atom ([H]); 86.2
C-C: methyl radical ([CH3]) + Cc1ccc([C]=O)s1; 84.8

**NNc1nnn[nH]1**

C-N: [NH]N + [c]1nnn[nH]1; 95.6
N-H: NNC1=NN=N[N]1 + hydrogen atom ([H]); 93.3
N-H: [NH]Nc1nnn[nH]1 + hydrogen atom ([H]); 82.3
N-H: N[N]c1nnn[nH]1 + hydrogen atom ([H]); 75.1
N-N: amino radical ([NH2]) + [NH]c1nnn[nH]1; 57.8

**CCOc1nccnn1**

C-H: CCOc1nc[c]nn1 + hydrogen atom ([H]); 110.4
C-O: CC[O] + [c]1nccnn1; 108.6
C-H: CCOc1n[c]cnn1 + hydrogen atom ([H]); 105.0
C-H: [CH2]COc1nccnn1 + hydrogen atom ([H]); 103.2
C-H: C[CH]Oc1nccnn1 + hydrogen atom ([H]); 97.9
C-C: methyl radical ([CH3]) + [CH2]Oc1nccnn1; 90.6
C-O: ethyl radical ([CH2]C) + [O]c1nccnn1; 73.8